Calculated geometry (gas phase, Å, at the energy minimum):

**CC(=O)Nc1cccc(S(=O)(=O)NCCN)c1, C10H15N3O3S**

Rotational constants (GHz): 0.545, 0.348, 0.238

32
CC(=O)Nc1cccc(S(=O)(=O)NCCN)c1
H 2.290 3.033 2.759
H -1.559 0.551 1.912
H 3.298 -1.542 -2.701
C 0.308 0.214 -0.982
H -3.129 0.596 2.362
C -1.724 -1.893 0.686
S -1.520 -1.588 -1.953
C 1.792 3.372 1.852
H -3.529 -1.618 1.800
C 2.459 -1.056 -2.224
H -0.524 0.709 -0.506
C 2.670 0.081 -1.455
O 0.308 1.522 1.600
O -2.188 -0.782 -2.921
O -1.361 -2.994 -2.140
H -0.662 -1.641 0.786
H 2.674 2.383 -0.271
H 0.967 4.015 2.144
N 1.853 1.853 -0.037
H -2.060 -1.654 2.779
H -1.821 -2.976 0.678
C -2.493 -1.283 1.846
H -2.595 -0.389 -0.425
N -2.479 0.171 1.718
H 2.497 3.939 1.249
C 1.598 0.709 -0.823
C 1.233 2.166 1.141
C 0.119 -0.937 -1.738
H 1.002 -2.496 -2.909
H 3.671 0.472 -1.326
N -2.282 -1.348 -0.548
C 1.182 -1.589 -2.352

**CC(=O)Nc1cccc(S(=O)(=O)NCCO)c1, C10H14N2O4S**

Rotational constants (GHz): 0.604, 0.327, 0.265

31
CC(=O)Nc1cccc(S(=O)(=O)NCCO)c1
H -2.286 0.200 -2.871
C -0.350 -3.021 -0.647
O -3.412 -1.140 0.570
C -1.680 0.669 -2.110
H 3.462 2.263 2.319
H -0.618 -4.077 -0.724
H 1.363 -1.026 0.494
H 0.452 3.256 -1.597
H -0.779 0.192 1.131
O 1.460 0.411 1.866
C 1.522 1.624 1.760
H 1.712 -3.544 -0.671
C -0.064 1.783 -0.122
O -2.919 -1.913 -1.738
H -1.009 2.299 -3.335
C -0.143 2.378 -1.381
C -1.597 0.100 -0.848
C 1.063 -2.872 -0.109
O 1.565 -1.567 -0.278
H -0.391 -2.598 -1.650
H 2.332 2.108 3.657
H 0.993 3.319 0.776
C 2.435 2.447 2.630
N 0.792 2.338 0.852
N -1.317 -2.306 0.180
H 2.231 3.514 2.576
H 1.098 -3.179 0.940
S -2.480 -1.384 -0.485
H -1.655 -2.760 1.016
C -0.820 0.655 0.160
C -0.959 1.833 -2.362

**CC(=O)Nc1cccc(S(=O)(=O)NCS)c1, C9H12N2O3S2**

Rotational constants (GHz): 0.737, 0.195, 0.187

28
CC(=O)Nc1cccc(S(=O)(=O)NCS)c1
H -5.253 -1.881 -1.454
C -4.735 -1.317 -0.687
O -2.934 -2.849 -1.050
O 0.721 2.384 2.191
C 3.210 1.875 -0.632
C 1.050 -2.090 0.090
H 2.839 1.006 -1.182
H -4.842 -0.250 -0.877
O 2.907 1.171 2.227
S 3.710 3.055 -1.897
S 1.721 1.590 1.557
C -1.057 -0.921 0.090
N 2.209 2.454 0.252
H -2.853 0.053 0.146
C 1.692 -0.992 0.648
H 2.742 -1.015 0.898
C -3.291 -1.756 -0.663
H 4.059 1.571 -0.028
H -0.983 1.084 0.892
H -5.189 -1.543 0.278
H -0.801 -2.926 -0.623
N -2.435 -0.816 -0.140
H 1.614 -2.988 -0.120
C 0.937 0.146 0.913
C -0.311 -2.069 -0.195
H 1.433 2.896 -0.224
C -0.423 0.192 0.644
H 4.263 3.935 -1.055

**CC(=O)Nc1cccc(S(=O)(=O)NC[N+](=O)[O-])c1, C9H11N3O5S**

Rotational constants (GHz): 0.566, 0.302, 0.269

29
CC(=O)Nc1cccc(S(=O)(=O)NC[N+](=O)[O-])c1
H 1.354 -1.755 -3.371
N 0.199 -1.850 -1.652
C 0.395 0.680 0.265
O 0.562 -2.569 -0.736
O -0.949 -1.672 -2.014
O -1.894 1.716 -1.053
C 1.276 -1.147 -2.473
O 2.515 1.397 -1.603
C -0.266 -0.218 2.403
H 2.883 -1.916 -1.424
N -1.897 0.952 1.099
C 1.657 0.136 0.481
C 1.010 -0.723 2.604
H -4.510 0.831 -0.149
C -3.971 1.735 0.131
H -4.245 2.001 1.151
H -2.504 0.775 1.880
S 2.830 0.247 -0.826
H -1.027 -0.368 3.159
C -2.491 1.485 -0.023
O 4.129 -0.000 -0.301
H 0.175 1.240 -0.628
C -0.587 0.480 1.235
H 2.987 -0.956 1.761
H 1.234 -1.253 3.518
H 0.882 -0.166 -2.717
H -4.259 2.532 -0.546
N 2.520 -1.052 -1.803
C 1.991 -0.562 1.633